Conformers, computed (gas phase, atoms numbered as in the SMILES, hydrogens last, ±0.1 kcal/mol):

C#C[C@@H](Cl)CC[N+](=O)[O-]

| conformer | shape | ΔE (kcal/mol) |
| --- | --- | --- |
| 1 | C2-C3-C5-C6 175°; C3-C5-C6-N7 -67°; C5-C6-N7-O8 96° | 0.00 |
| 2 | C2-C3-C5-C6 62°; C3-C5-C6-N7 67°; C5-C6-N7-O8 80° | 0.17 |
| 3 | C2-C3-C5-C6 -59°; C3-C5-C6-N7 177°; C5-C6-N7-O8 -92° | 0.25 |
| 4 | C2-C3-C5-C6 -55°; C3-C5-C6-N7 83°; C5-C6-N7-O8 -145° | 0.45 |
| 5 | C2-C3-C5-C6 177°; C3-C5-C6-N7 -174°; C5-C6-N7-O8 91° | 0.82 |

C#C[C@@H](Cl)CCc1ccc([N+](=O)[O-])cc1

| conformer | shape | ΔE (kcal/mol) |
| --- | --- | --- |
| 1 | C2-C3-C5-C6 177°; C3-C5-C6-C7 -58°; C5-C6-C7-C8 104°; C9-C10-N11-O12 1° | 0.00 |
| 2 | C2-C3-C5-C6 61°; C3-C5-C6-C7 60°; C5-C6-C7-C8 -105°; C9-C10-N11-O12 179° | 0.25 |
| 3 | C2-C3-C5-C6 -59°; C3-C5-C6-C7 179°; C5-C6-C7-C8 87°; C9-C10-N11-O12 180° | 0.59 |
| 4 | C2-C3-C5-C6 175°; C3-C5-C6-C7 -177°; C5-C6-C7-C8 92°; C9-C10-N11-O12 -180° | 0.98 |
| 5 | C2-C3-C5-C6 -70°; C3-C5-C6-C7 62°; C5-C6-C7-C8 70°; C9-C10-N11-O12 0° | 1.43 |

C#CC[C@@H](Cl)CCCC

| conformer | shape | ΔE (kcal/mol) |
| --- | --- | --- |
| 1 | C2-C3-C4-Cl5 172°; C3-C4-C6-C7 174°; C4-C6-C7-C8 -178°; C6-C7-C8-C9 -180° | 0.00 |
| 2 | C2-C3-C4-Cl5 172°; C3-C4-C6-C7 179°; C4-C6-C7-C8 -60°; C6-C7-C8-C9 -174° | 0.23 |
| 3 | C2-C3-C4-Cl5 172°; C3-C4-C6-C7 178°; C4-C6-C7-C8 -56°; C6-C7-C8-C9 -58° | 0.35 |
| 4 | C2-C3-C4-Cl5 173°; C3-C4-C6-C7 174°; C4-C6-C7-C8 178°; C6-C7-C8-C9 64° | 0.53 |
| 5 | C2-C3-C4-Cl5 178°; C3-C4-C6-C7 -55°; C4-C6-C7-C8 -173°; C6-C7-C8-C9 -64° | 0.82 |

C#CC[C@@H](Cl)CCCCl

| conformer | shape | ΔE (kcal/mol) |
| --- | --- | --- |
| 1 | C2-C3-C4-Cl5 -66°; C3-C4-C6-C7 179°; C4-C6-C7-C8 -51°; C6-C7-C8-Cl9 -57° | 0.00 |
| 2 | C2-C3-C4-Cl5 179°; C3-C4-C6-C7 -56°; C4-C6-C7-C8 -173°; C6-C7-C8-Cl9 -64° | 0.12 |
| 3 | C2-C3-C4-Cl5 173°; C3-C4-C6-C7 -180°; C4-C6-C7-C8 -59°; C6-C7-C8-Cl9 -175° | 0.63 |
| 4 | C2-C3-C4-Cl5 -71°; C3-C4-C6-C7 59°; C4-C6-C7-C8 175°; C6-C7-C8-Cl9 -180° | 1.18 |
| 5 | C2-C3-C4-Cl5 -68°; C3-C4-C6-C7 172°; C4-C6-C7-C8 -179°; C6-C7-C8-Cl9 178° | 1.24 |

C#CC[C@@H](Cl)CCc1ccncc1

| conformer | shape | ΔE (kcal/mol) |
| --- | --- | --- |
| 1 | C2-C3-C4-Cl5 173°; C3-C4-C6-C7 176°; C4-C6-C7-C8 -59°; C6-C7-C8-C9 105° | 0.00 |
| 2 | C2-C3-C4-Cl5 -68°; C3-C4-C6-C7 175°; C4-C6-C7-C8 -59°; C6-C7-C8-C9 -76° | 0.78 |
| 3 | C2-C3-C4-Cl5 173°; C3-C4-C6-C7 175°; C4-C6-C7-C8 -179°; C6-C7-C8-C9 -87° | 0.82 |
| 4 | C2-C3-C4-Cl5 -180°; C3-C4-C6-C7 -55°; C4-C6-C7-C8 -177°; C6-C7-C8-C9 88° | 0.99 |
| 5 | C2-C3-C4-Cl5 -71°; C3-C4-C6-C7 58°; C4-C6-C7-C8 57°; C6-C7-C8-C9 60° | 1.65 |

C#CCC[C@@H](Cl)C(F)F

| conformer | shape | ΔE (kcal/mol) |
| --- | --- | --- |
| 1 | C2-C3-C4-C5 60°; C3-C4-C5-Cl6 66°; C4-C5-C7-F8 -51° | 0.00 |
| 2 | C2-C3-C4-C5 178°; C3-C4-C5-Cl6 65°; C4-C5-C7-F8 -52° | 1.13 |
| 3 | C2-C3-C4-C5 61°; C3-C4-C5-Cl6 67°; C4-C5-C7-F8 -180° | 1.19 |
| 4 | C2-C3-C4-C5 -59°; C3-C4-C5-Cl6 173°; C4-C5-C7-F8 -45° | 1.45 |
| 5 | C2-C3-C4-C5 -71°; C3-C4-C5-Cl6 -55°; C4-C5-C7-F8 55° | 1.84 |